Calculated effects of one substituent (gas phase, 298.15 K, machine-learned potential, ±0.018 eV)

Bond dissociation enthalpy

substituent: molecule | product | bond dissociation enthalpy (eV)
allyl: C#CCCC=C | [C]#C + [CH2]CC=C | 5.430
carboxy: carboxymethylacetylene (C#CCC(=O)O) | [C]#C + [CH2]C(=O)O | 5.134
cyano: cyanomethylacetylene (C#CCC#N) | [C]#C + [CH2]C#N | 4.936
methoxymethyl: C#CCCOC | [C]#C + [CH2]COC | 5.455
amino: aminomethylacetylene (C#CCN) | [C]#C + [CH2]N | 5.071
fluoro: fluoromethylacetylene (C#CCF) | [C]#C + [CH2]F | 5.329
ethynyl: propargylacetylene (C#CCC#C) | [C]#C + C#C[CH2] | 4.802
methoxy: methoxymethylacetylene (C#CCOC) | [C]#C + [CH2]OC | 5.171
phenyl: propargylbenzene (C#CCc1ccccc1) | [C]#C + [CH2]c1ccccc1 | 4.839
chloromethyl: C#CCCCl | [C]#C + [CH2]CCl | 5.389
methylsulfonyl: C#CCS(C)(=O)=O | [C]#C + [CH2]S(C)(=O)=O | 5.443
methylsulfinyl: C#CCS(C)=O | [C]#C + [CH2]S(C)=O | 5.388
cyclobutyl: propargylcyclobutane (C#CCC1CCC1) | [C]#C + [CH2]C1CCC1 | 5.401
benzyl: C#CCCc1ccccc1 | [C]#C + [CH2]Cc1ccccc1 | 5.445
oxiranyl: propargyloxirane (C#CCC1CO1) | [C]#C + [CH2]C1CO1 | 5.303
propynyl: C#CCC#CC | [C]#C + [CH2]C#CC | 4.799
dihydroxyboryl: C#CCB(O)O | [C]#C + [CH2]B(O)O | 5.374
nitro: C#CC[N+](=O)[O-] | [C]#C + [CH2][N+](=O)[O-] | 5.197
silyl: C#CC[SiH3] | [C]#C + [CH2][SiH3] | 5.365
methoxycarbonyl: C#CCC(=O)OC | [C]#C + [CH2]C(=O)OC | 5.142

methoxy: COCC(F)F | [CH2]OC + F[CH]F | 3.918
methylthio: CSCC(F)F | [CH2]SC + F[CH]F | 3.792
cyanomethyl: N#CCCC(F)F | [CH2]CC#N + F[CH]F | 4.159
methoxycarbonyl: COC(=O)CC(F)F | [CH2]C(=O)OC + F[CH]F | 3.931
methyl: CCC(F)F | [CH2]C + F[CH]F | 4.156
4-cyanophenyl: N#Cc1ccc(CC(F)F)cc1 | [CH2]c1ccc(C#N)cc1 + F[CH]F | 3.566
phenyl: FC(F)Cc1ccccc1 | F[CH]F + [CH2]c1ccccc1 | 3.625
4-(trifluoromethyl)phenyl: FC(F)Cc1ccc(C(F)(F)F)cc1 | F[CH]F + [CH2]c1ccc(C(F)(F)F)cc1 | 3.603
vinyl: C=CCC(F)F | [CH2]C=C + F[CH]F | 3.522
cyano: N#CCC(F)F | [CH2]C#N + F[CH]F | 3.713
carbamoyl: NC(=O)CC(F)F | [CH2]C(N)=O + F[CH]F | 3.972
H: CC(F)F | [CH3] + F[CH]F | 4.210
acetamido: CC(=O)NCC(F)F | [CH2]NC(C)=O + F[CH]F | 3.868
carboxy: O=C(O)CC(F)F | [CH2]C(=O)O + F[CH]F | 3.913
hydroxymethyl: OCCC(F)F | [CH2]CO + F[CH]F | 4.187
ethynyl: C#CCC(F)F | C#C[CH2] + F[CH]F | 3.613

Proton affinity

substituent: molecule | product | proton affinity (eV)
chloro: C#Cc1cnccc1Cl | C#Cc1c[nH+]ccc1Cl | 9.453
mercapto: C#Cc1cnccc1S | C#Cc1c[nH+]ccc1S | 9.700
cyclopropyl: C#Cc1cnccc1C1CC1 | C#Cc1c[nH+]ccc1C1CC1 | 9.866
dimethylamino: C#Cc1cnccc1N(C)C | C#Cc1c[nH+]ccc1N(C)C | 10.250
methylsulfonyl: C#Cc1cnccc1S(C)(=O)=O | C#Cc1c[nH+]ccc1S(C)(=O)=O | 9.256
vinyl: C#Cc1cnccc1C=C | C#Cc1c[nH+]ccc1C=C | 9.741
fluoro: C#Cc1cnccc1F | C#Cc1c[nH+]ccc1F | 9.415
carboxy: C#Cc1cnccc1C(=O)O | C#Cc1c[nH+]ccc1C(=O)O | 9.402
hydroxy: C#Cc1cnccc1O | C#Cc1c[nH+]ccc1O | 9.735
ethyl: C#Cc1cnccc1CC | C#Cc1c[nH+]ccc1CC | 9.765
trifluoromethyl: C#Cc1cnccc1C(F)(F)F | C#Cc1c[nH+]ccc1C(F)(F)F | 9.227
hydroxymethyl: C#Cc1cnccc1CO | C#Cc1c[nH+]ccc1CO | 9.776
methylthio: C#Cc1cnccc1SC | C#Cc1c[nH+]ccc1SC | 9.789
methyl: C#Cc1cnccc1C | C#Cc1c[nH+]ccc1C | 9.735
benzyl: C#Cc1cnccc1Cc1ccccc1 | C#Cc1c[nH+]ccc1Cc1ccccc1 | 9.840
acetoxy: C#Cc1cnccc1OC(C)=O | C#Cc1c[nH+]ccc1OC(C)=O | 9.655
bromo: C#Cc1cnccc1Br | C#Cc1c[nH+]ccc1Br | 9.471
nitro: C#Cc1cnccc1[N+](=O)[O-] | C#Cc1c[nH+]ccc1[N+](=O)[O-] | 9.054
isopropyl: C#Cc1cnccc1C(C)C | C#Cc1c[nH+]ccc1C(C)C | 9.796
ethynyl: C#Cc1ccncc1C#C | C#Cc1cc[nH+]cc1C#C | 9.580